Conformers, computed (isolated molecules, atoms numbered as in the SMILES, hydrogens last, from a machine-learned potential, ±0.1 kcal/mol)

CP(C)c1ncccc1-c1ccc([N+](=O)[O-])cc1:

conformer: shape, relative energy (kcal/mol)
- 1: C1-P2-C4-N5 118°; C8-C9-C10-C11 124°; C12-C13-N14-O15 180°, 0.00
- 2: C1-P2-C4-N5 43°; C8-C9-C10-C11 123°; C12-C13-N14-O15 179°, 0.88

CP(C)c1ncccc1Br:

- 1: C1-P2-C4-N5 50°, 0.00
- 2: C1-P2-C4-N5 -128°, 4.36

CP(C)c1ncccc1C1CC1:

- 1: C1-P2-C4-N5 106°; C8-C9-C10-C11 18°, 0.00
- 2: C1-P2-C4-N5 97°; C8-C9-C10-C11 -13°, 0.21
- 3: C1-P2-C4-N5 -91°; C8-C9-C10-C11 88°, 0.26
- 4: C1-P2-C4-N5 18°; C8-C9-C10-C11 117°, 0.62

CP(C)c1ncccc1CN:

- 1: C1-P2-C4-N5 55°; C8-C9-C10-N11 107°; C9-C10-N11-H23 70°, 0.00
- 2: C1-P2-C4-N5 90°; C8-C9-C10-N11 102°; C9-C10-N11-H23 65°, 0.19
- 3: C1-P2-C4-N5 48°; C8-C9-C10-N11 -99°; C9-C10-N11-H23 -70°, 0.64
- 4: C1-P2-C4-N5 -48°; C8-C9-C10-N11 21°; C9-C10-N11-H23 -172°, 0.94

CP(C)c1ncccc1Oc1ccccc1:

- 1: C1-P2-C4-N5 -17°; C8-C9-O10-C11 54°; C9-O10-C11-C12 27°, 0.00
- 2: C1-P2-C4-N5 -17°; C8-C9-O10-C11 58°; C9-O10-C11-C12 -161°, 0.02
- 3: C1-P2-C4-N5 -116°; C8-C9-O10-C11 43°; C9-O10-C11-C12 41°, 0.05
- 4: C1-P2-C4-N5 -11°; C8-C9-O10-C11 -55°; C9-O10-C11-C12 147°, 0.05
- 5: C1-P2-C4-N5 -10°; C8-C9-O10-C11 -86°; C9-O10-C11-C12 177°, 0.13

2-methylsulfonyloxypyridine (CS(=O)(=O)Oc1ccccn1):

- 1: C1-S2-O5-C6 86°; S2-O5-C6-C7 121°, 0.00
- 2: C1-S2-O5-C6 -180°; S2-O5-C6-C7 -1°, 2.76
- 3: C1-S2-O5-C6 180°; S2-O5-C6-C7 180°, 3.44